Conformers, calculated (isolated molecules, atoms numbered as in the SMILES, hydrogens last, from a machine-learned potential, ±0.1 kcal/mol)

NC[C@H](CS)c1ccncc1

conformer	shape	ΔE (kcal/mol)
1	H12-N1-C2-C3 176°; N1-C2-C3-C4 -175°; C2-C3-C4-S5 174°; C3-C4-S5-H19 63°; C2-C3-C6-C7 -116°	0.00
2	H12-N1-C2-C3 -75°; N1-C2-C3-C4 -63°; C2-C3-C4-S5 -64°; C3-C4-S5-H19 -69°; C2-C3-C6-C7 -149°	0.32
3	H12-N1-C2-C3 -70°; N1-C2-C3-C4 -174°; C2-C3-C4-S5 65°; C3-C4-S5-H19 66°; C2-C3-C6-C7 -115°	0.60
4	H12-N1-C2-C3 82°; N1-C2-C3-C4 -61°; C2-C3-C4-S5 175°; C3-C4-S5-H19 62°; C2-C3-C6-C7 64°	0.85
5	H12-N1-C2-C3 -61°; N1-C2-C3-C4 64°; C2-C3-C4-S5 170°; C3-C4-S5-H19 62°; C2-C3-C6-C7 84°	1.21

NC[C@H](C[N+](=O)[O-])[C@@H]1CO1

conformer	shape	ΔE (kcal/mol)
1	H11-N1-C2-C3 -86°; N1-C2-C3-C4 54°; C2-C3-C4-N5 56°; C3-C4-N5-O6 81°; C2-C3-C8-C9 -101°	0.00
2	H11-N1-C2-C3 -158°; N1-C2-C3-C4 -55°; C2-C3-C4-N5 -53°; C3-C4-N5-O6 -83°; C2-C3-C8-C9 -94°	0.52
3	H11-N1-C2-C3 -180°; N1-C2-C3-C4 50°; C2-C3-C4-N5 157°; C3-C4-N5-O6 -51°; C2-C3-C8-C9 140°; hydrogen bond N1-H···O10 2.30 Å	0.74
4	H11-N1-C2-C3 -173°; N1-C2-C3-C4 -176°; C2-C3-C4-N5 61°; C3-C4-N5-O6 56°; C2-C3-C8-C9 -104°	1.54
5	H11-N1-C2-C3 -65°; N1-C2-C3-C4 -49°; C2-C3-C4-N5 78°; C3-C4-N5-O6 -153°; C2-C3-C8-C9 -97°	1.57

NC[C@H](C[SiH3])B(O)O

conformer	shape	ΔE (kcal/mol)
1	H9-N1-C2-C3 -175°; N1-C2-C3-C4 -174°; C2-C3-C4-Si5 -58°; C2-C3-B6-O7 -29°; C3-B6-O7-H19 -1°; hydrogen bond O7-H···N1 1.90 Å	0.00
2	H9-N1-C2-C3 -173°; N1-C2-C3-C4 -175°; C2-C3-C4-Si5 170°; C2-C3-B6-O7 150°; C3-B6-O7-H19 178°; hydrogen bond O8-H···N1 1.88 Å	0.12
3	H9-N1-C2-C3 68°; N1-C2-C3-C4 -176°; C2-C3-C4-Si5 68°; C2-C3-B6-O7 -28°; C3-B6-O7-H19 -1°; hydrogen bond O7-H···N1 1.87 Å	0.35
4	H9-N1-C2-C3 178°; N1-C2-C3-C4 71°; C2-C3-C4-Si5 158°; C2-C3-B6-O7 -63°; C3-B6-O7-H19 1°	5.72

NC[C@H](C[SiH3])Cc1ccccc1

conformer	shape	ΔE (kcal/mol)
1	H13-N1-C2-C3 -77°; N1-C2-C3-C4 60°; C2-C3-C4-Si5 55°; C2-C3-C6-C7 -59°; C3-C6-C7-C8 -75°	0.00
2	H13-N1-C2-C3 -176°; N1-C2-C3-C4 -178°; C2-C3-C4-Si5 166°; C2-C3-C6-C7 62°; C3-C6-C7-C8 93°	0.19
3	H13-N1-C2-C3 -168°; N1-C2-C3-C4 -57°; C2-C3-C4-Si5 -55°; C2-C3-C6-C7 -177°; C3-C6-C7-C8 -109°	0.67
4	H13-N1-C2-C3 -71°; N1-C2-C3-C4 -64°; C2-C3-C4-Si5 161°; C2-C3-C6-C7 -65°; C3-C6-C7-C8 -70°	0.76
5	H13-N1-C2-C3 65°; N1-C2-C3-C4 -56°; C2-C3-C4-Si5 -54°; C2-C3-C6-C7 -176°; C3-C6-C7-C8 70°	0.91

NC[C@H](C[SiH3])OC(F)(F)F

conformer	shape	ΔE (kcal/mol)
1	H11-N1-C2-C3 -82°; N1-C2-C3-C4 -67°; C2-C3-C4-Si5 58°; C2-C3-O6-C7 -108°; C3-O6-C7-F8 178°	0.00
2	H11-N1-C2-C3 160°; N1-C2-C3-C4 -67°; C2-C3-C4-Si5 60°; C2-C3-O6-C7 -126°; C3-O6-C7-F8 -178°	0.05
3	H11-N1-C2-C3 68°; N1-C2-C3-C4 54°; C2-C3-C4-Si5 61°; C2-C3-O6-C7 -113°; C3-O6-C7-F8 59°	0.15
4	H11-N1-C2-C3 -65°; N1-C2-C3-C4 -177°; C2-C3-C4-Si5 68°; C2-C3-O6-C7 -140°; C3-O6-C7-F8 -57°	0.28
5	H11-N1-C2-C3 -174°; N1-C2-C3-C4 54°; C2-C3-C4-Si5 58°; C2-C3-O6-C7 -171°; C3-O6-C7-F8 41°	0.86

NC[C@H](Cc1ccc(Cl)cc1)[C@H]1CO1

conformer	shape	ΔE (kcal/mol)
1	H15-N1-C2-C3 -74°; N1-C2-C3-C4 -66°; C2-C3-C4-C5 172°; C3-C4-C5-C6 -76°; C2-C3-C12-C13 -144°	0.00
2	H15-N1-C2-C3 -165°; N1-C2-C3-C4 60°; C2-C3-C4-C5 60°; C3-C4-C5-C6 -97°; C2-C3-C12-C13 -136°	0.08
3	H15-N1-C2-C3 177°; N1-C2-C3-C4 -58°; C2-C3-C4-C5 -60°; C3-C4-C5-C6 90°; C2-C3-C12-C13 -146°	0.27
4	H15-N1-C2-C3 -54°; N1-C2-C3-C4 -165°; C2-C3-C4-C5 175°; C3-C4-C5-C6 105°; C2-C3-C12-C13 -143°; hydrogen bond N1-H···O14 2.27 Å	0.30
5	H15-N1-C2-C3 66°; N1-C2-C3-C4 -174°; C2-C3-C4-C5 65°; C3-C4-C5-C6 71°; C2-C3-C12-C13 -147°	1.03